Geometry and vibrations of CC(C)[C@H]1c2cc[nH]c2O[C@@H]1C(=O)C[C@@H](S)C(C)(C)c1nn[nH]n1, C16H23N5O2S (calculated, gas phase, Å, at the energy minimum):

Vibrational wavenumbers, cm⁻¹: 7, 21, 26, 29, 51, 55, 75, 80, 96, 127, 142, 157, 183, 209, 222, 228, 240, 255, 258, 272, 280, 290, 295, 313, 325, 330, 350, 393, 405, 413, 420, 458, 475, 513, 528, 587, 605, 617, 625, 655, 672, 699, 706, 721, 739, 740, 789, 804, 842, 848, 856, 870, 909, 930, 935, 945, 964, 976, 988, 993, 1011, 1021, 1028, 1032, 1059, 1062, 1073, 1091, 1112, 1139, 1143, 1163, 1169, 1180, 1202, 1209, 1212, 1221, 1239, 1243, 1265, 1271, 1281, 1308, 1322, 1326, 1340, 1352, 1353, 1363, 1390, 1398, 1406, 1408, 1424, 1424, 1443, 1459, 1473, 1490, 1492, 1496, 1501, 1506, 1509, 1512, 1513, 1516, 1533, 1572, 1656, 1774, 2687, 3018, 3029, 3032, 3032, 3034, 3043, 3049, 3070, 3099, 3104, 3106, 3109, 3112, 3117, 3121, 3126, 3134, 3140, 3249, 3281, 3658, 3694
Zero-point energy: 242.0 kcal/mol
Entropy at 298.15 K (vibrations below 60 cm^-1 counted as 60): 684.4 J/(mol K)
Rotational constants (GHz): 0.393, 0.133, 0.130

47
CC(C)[C@H]1c2cc[nH]c2O[C@@H]1C(=O)C[C@@H](S)C(C)(C)c1nn[nH]n1 C16H23N5O2S
H 0.4160 -3.5670 3.1562
H -1.9365 -2.1784 0.8902
H 0.4912 0.0720 -0.6848
H -2.8442 1.1779 -5.5071
C 1.0642 -2.0566 0.5441
C -0.6552 -3.3618 3.1650
N 2.3206 -2.4005 0.1846
H 0.9924 2.0110 0.5898
H -0.6748 -1.8157 5.4303
H 1.8974 2.6920 -3.2434
N -0.0466 0.9234 -4.3176
H 2.5969 -2.9020 -0.6374
C -1.0728 -1.5412 0.7162
C 2.4112 -1.2568 2.1216
N -0.9202 0.5694 -5.2270
C -0.5217 0.3272 -0.9952
H -1.9886 -1.6907 3.3200
H 4.2303 -2.0456 1.0985
C -0.7077 1.8372 -1.0710
C -0.3487 3.9802 -2.3655
C -0.3869 -1.0904 2.0576
H 0.7995 -1.4548 4.5354
H 2.8059 -0.7736 2.9985
N -2.0082 1.2573 -4.9536
C -0.0396 2.4827 -2.3167
H 0.1060 4.4821 -1.5146
O -0.1139 -2.3033 -0.0757
N -1.9140 2.0601 -3.9087
H 1.9215 2.7597 -1.4798
C 1.0487 -1.3585 1.7034
C 1.4706 2.2636 -2.3380
C -0.9084 -1.8636 3.2782
H -1.7778 2.0478 -1.1236
C -1.5218 -0.3188 -0.0593
C 3.1681 -1.9011 1.1698
H 0.0512 4.4123 -3.2826
C -0.2816 -1.3075 4.5501
H -0.6684 -0.1371 -1.9759
H -0.4793 -0.2406 4.6562
S -0.2121 2.5922 0.5122
C -0.6622 1.8330 -3.5211
H 1.7321 1.2074 -2.3211
H -1.0943 -3.8855 4.0137
H -1.4233 4.1562 -2.3449
H -1.0828 -3.7833 2.2547
O -2.6381 0.1173 0.1057
H -0.5944 -0.0278 2.2128